Heats of reaction, calculated (gas phase, 298.15 K, machine-learned potential, ±3 kJ/mol):

{"reaction": "COC(CCl)(OC)[Si](C)(C)C + chlorine (ClCl) -> COC(CCl)(OCCl)[Si](C)(C)C + hydrogen chloride (Cl)", "type": "chlorination of a saturated carbon", "heat_of_reaction_kj_per_mol": -133.0, "gibbs_energy_of_reaction_kj_per_mol": -129.2}